Calculated conformers (isolated molecules, atoms numbered as in the SMILES, hydrogens last, machine-learned potential, ±0.1 kcal/mol)

Nc1ccc(/C=C\C=C\C2CCC2)cc1

conformer: shape | energy above the lowest (kcal/mol)
1: H16-N1-C2-C3 -157°; C4-C5-C6-C7 37°; C6-C7-C8-C9 -175°; C8-C9-C10-C11 129° | 0.00
2: H16-N1-C2-C3 157°; C4-C5-C6-C7 -144°; C6-C7-C8-C9 -175°; C8-C9-C10-C11 127° | 0.00
3: H16-N1-C2-C3 27°; C4-C5-C6-C7 147°; C6-C7-C8-C9 173°; C8-C9-C10-C11 -135° | 1.08
4: H16-N1-C2-C3 156°; C4-C5-C6-C7 -143°; C6-C7-C8-C9 -174°; C8-C9-C10-C11 -51° | 1.72
5: H16-N1-C2-C3 27°; C4-C5-C6-C7 -88°; C6-C7-C8-C9 -179°; C8-C9-C10-C11 -115° | 2.27

Nc1ccc(/C=C/C=C\[C@H]2CO2)cc1

1: H15-N1-C2-C3 156°; C4-C5-C6-C7 -6°; C6-C7-C8-C9 -180°; C8-C9-C10-C11 153° | 0.00
2: H15-N1-C2-C3 27°; C4-C5-C6-C7 3°; C6-C7-C8-C9 178°; C8-C9-C10-C11 -60° | 0.96
3: H15-N1-C2-C3 -27°; C4-C5-C6-C7 6°; C6-C7-C8-C9 -179°; C8-C9-C10-C11 -81° | 0.99
4: H15-N1-C2-C3 26°; C4-C5-C6-C7 -167°; C6-C7-C8-C9 40°; C8-C9-C10-C11 175° | 3.12

Nc1ccc(/C=C\C=C/[C@H]2CO2)cc1

1: H15-N1-C2-C3 -27°; C4-C5-C6-C7 -147°; C6-C7-C8-C9 -168°; C8-C9-C10-C11 149° | 0.00
2: H15-N1-C2-C3 -26°; C4-C5-C6-C7 -38°; C6-C7-C8-C9 -47°; C8-C9-C10-C11 135° | 1.08
3: H15-N1-C2-C3 -27°; C4-C5-C6-C7 39°; C6-C7-C8-C9 -172°; C8-C9-C10-C11 -80° | 1.76

Nc1ccc(/C=C\C=C\[C@H]2CO2)cc1

1: H15-N1-C2-C3 -157°; C4-C5-C6-C7 39°; C6-C7-C8-C9 -173°; C8-C9-C10-C11 154° | 0.00
2: H15-N1-C2-C3 -156°; C4-C5-C6-C7 -35°; C6-C7-C8-C9 174°; C8-C9-C10-C11 -65° | 0.66